## Conformers (calculated, gas phase, atoms numbered as in the SMILES, hydrogens last, machine-learned potential, ±0.4 kJ/mol)

### C#CCN(C)C(=O)CC#N

conformer  shape                                                 energy above the lowest (kJ/mol)
1          C2-C3-N4-C5 -83°; C3-N4-C6-O7 -167°; N4-C6-C8-C9 65°  0.00
2          C2-C3-N4-C5 63°; C3-N4-C6-O7 -4°; N4-C6-C8-C9 65°     1.10
3          C2-C3-N4-C5 65°; C3-N4-C6-O7 -8°; N4-C6-C8-C9 -66°    1.16
4          C2-C3-N4-C5 80°; C3-N4-C6-O7 167°; N4-C6-C8-C9 -178°  7.61
5          C2-C3-N4-C5 -63°; C3-N4-C6-O7 8°; N4-C6-C8-C9 -178°   8.00

### COC(=O)c1cccn1CNc1ccccc1

conformer  shape                                                                                                                           energy above the lowest (kJ/mol)
1          C1-O2-C3-O4 0°; O2-C3-C5-C6 -1°; C8-N9-C10-N11 -113°; N9-C10-N11-C12 60°; C10-N11-C12-C13 31°; hydrogen bond N11-H···O4 2.14 Å  0.00
2          C1-O2-C3-O4 -1°; O2-C3-C5-C6 -5°; C8-N9-C10-N11 4°; N9-C10-N11-C12 90°; C10-N11-C12-C13 -25°                                    12.90
3          C1-O2-C3-O4 0°; O2-C3-C5-C6 -17°; C8-N9-C10-N11 71°; N9-C10-N11-C12 64°; C10-N11-C12-C13 55°                                    13.56
4          C1-O2-C3-O4 -2°; O2-C3-C5-C6 178°; C8-N9-C10-N11 -105°; N9-C10-N11-C12 61°; C10-N11-C12-C13 41°                                 14.38

### C[C@@H](N)CF

conformer  shape                                 energy above the lowest (kJ/mol)
1          C1-C2-N3-H10 179°; C1-C2-C4-F5 178°   0.00
2          C1-C2-N3-H10 65°; C1-C2-C4-F5 -62°    4.10
3          C1-C2-N3-H10 -174°; C1-C2-C4-F5 -53°  11.28

### CN(C)CC(=O)OC(=O)CCN

conformer  shape                                                                                       energy above the lowest (kJ/mol)
1          C1-N2-C4-C5 -74°; N2-C4-C5-O6 144°; C4-C5-O7-C8 -36°; C5-O7-C8-O9 -35°; O7-C8-C10-C11 178°  0.00
2          C1-N2-C4-C5 73°; N2-C4-C5-O6 -143°; C4-C5-O7-C8 42°; C5-O7-C8-O9 24°; O7-C8-C10-C11 80°     0.79
3          C1-N2-C4-C5 64°; N2-C4-C5-O6 5°; C4-C5-O7-C8 -152°; C5-O7-C8-O9 29°; O7-C8-C10-C11 -176°    1.85
4          C1-N2-C4-C5 -59°; N2-C4-C5-O6 -20°; C4-C5-O7-C8 41°; C5-O7-C8-O9 11°; O7-C8-C10-C11 175°    2.59
5          C1-N2-C4-C5 66°; N2-C4-C5-O6 0°; C4-C5-O7-C8 -164°; C5-O7-C8-O9 -145°; O7-C8-C10-C11 58°    5.07

### C=C(/C=C/C(N)=O)CC

conformer  shape                                                                    energy above the lowest (kJ/mol)
1          C1-C2-C3-C4 -180°; C3-C4-C5-N6 -179°; C4-C5-N6-H14 -9°; C1-C2-C8-C9 1°   0.00
2          C1-C2-C3-C4 -177°; C3-C4-C5-N6 180°; C4-C5-N6-H14 8°; C1-C2-C8-C9 -103°  1.32
3          C1-C2-C3-C4 178°; C3-C4-C5-N6 -22°; C4-C5-N6-H14 -172°; C1-C2-C8-C9 1°   5.10
4          C1-C2-C3-C4 177°; C3-C4-C5-N6 21°; C4-C5-N6-H14 172°; C1-C2-C8-C9 103°   6.27

### C=C(/C=C\C(N)=O)CC

conformer  shape                                                                      energy above the lowest (kJ/mol)
1          C1-C2-C3-C4 70°; C3-C4-C5-N6 3°; C4-C5-N6-H14 -16°; C1-C2-C8-C9 0°         0.00
2          C1-C2-C3-C4 -83°; C3-C4-C5-N6 5°; C4-C5-N6-H14 174°; C1-C2-C8-C9 -1°       0.04
3          C1-C2-C3-C4 -171°; C3-C4-C5-N6 -143°; C4-C5-N6-H14 15°; C1-C2-C8-C9 -113°  0.08
4          C1-C2-C3-C4 177°; C3-C4-C5-N6 126°; C4-C5-N6-H14 -16°; C1-C2-C8-C9 7°      1.22
5          C1-C2-C3-C4 -100°; C3-C4-C5-N6 17°; C4-C5-N6-H14 12°; C1-C2-C8-C9 -117°    1.49